## Bond dissociation enthalpies (computed, gas phase, 298.15 K, machine-learned potential, ±2 kJ/mol)

### CC(C)c1cc(O)[nH]n1

bond: radicals formed | bond dissociation enthalpy (kJ/mol)
- O-H: CC(C)c1cc([O])[nH]n1 + [H] | 316.4
- C-C: [CH3] + C[CH]c1cc(O)[nH]n1 | 327.6
- C-H: C[C](C)c1cc(O)[nH]n1 + [H] | 364.1
- N-H: CC(C)C1=N[N]C(O)=C1 + [H] | 389.7
- C-H: [CH2]C(C)c1cc(O)[nH]n1 + [H] | 426.0
- C-C: C[CH]C + Oc1c[c]n[nH]1 | 445.7
- C-O: CC(C)c1c[c][nH]n1 + [OH] | 483.0
- C-H: CC(C)c1[c]c(O)[nH]n1 + [H] | 503.8

### CC(C)c1cc(S(C)(=O)=O)[nH]n1

- C-S: CC(C)c1cc([S](=O)=O)[nH]n1 + [CH3] | 305.5
- C-C: [CH3] + C[CH]c1cc(S(C)(=O)=O)[nH]n1 | 330.3
- C-S: CC(C)c1c[c][nH]n1 + C[S](=O)=O | 364.8
- C-H: C[C](C)c1cc(S(C)(=O)=O)[nH]n1 + [H] | 365.8
- C-H: [CH2]C(C)c1cc(S(C)(=O)=O)[nH]n1 + [H] | 426.5
- C-H: [CH2]S(=O)(=O)c1cc(C(C)C)n[nH]1 + [H] | 435.3
- N-H: CC(C)C1=N[N]C(S(C)(=O)=O)=C1 + [H] | 449.2
- C-C: C[CH]C + CS(=O)(=O)c1c[c]n[nH]1 | 452.6
- C-H: CC(C)c1[c]c(S(C)(=O)=O)[nH]n1 + [H] | 506.7